**Calculated isomers (gas phase, 298.15 K)**

C16H18OS (±0.012 eV):

isomer                                 ΔH relative to the lowest isomer listed (eV)
c1ccc(O[C@H]2CC[C@@H](c3cccs3)CC2)cc1  0.000
c1ccc(O[C@H]2CC[C@H](c3cccs3)CC2)cc1   0.000

C10H10O3 (±0.01 eV):

isomer                   ΔH relative to the lowest isomer listed (eV)
COC(=O)/C=C/C=C/c1ccco1  0.000
COC(=O)/C=C\C=C\c1ccco1  0.073
COC(=O)/C=C/C=C\c1ccco1  0.090
COC(=O)/C=C\C=C/c1ccco1  0.162

C8H13NO2 (±0.009 eV):

isomer                     ΔH relative to the lowest isomer listed (eV)
C=C[C@@H](OC/C=C/C)C(N)=O  0.000
C=C[C@@H](OC/C=C\C)C(N)=O  0.057

C7H8F2O2 (±0.02 eV):

isomer                        ΔH relative to the lowest isomer listed (eV)
O=C[C@@H]1CC[C@H](C(F)F)C1=O  0.000
C=CC(=O)CCC(=O)C(F)F          0.663
CC#C[C@@H](CC(F)F)C(=O)O      0.719
C=CCC(=O)C(=O)CC(F)F          0.730
FC(F)COCc1ccco1               1.023
CC#CCOC(=O)CC(F)F             1.197